Electron affinities of radicals (calculated, gas phase, 298.15 K, from a machine-learned potential, ±0.5 kcal/mol)

radical	anion	electron affinity (kcal/mol)
O=[N+]([O-])C[N]c1cccc(F)c1	O=[N+]([O-])C[N-]c1cccc(F)c1	62.3
O=C([CH]Cl)C=CCC1CC1	O=C(C=CCC1CC1)[CH-]Cl	48.6
[C]#CCN=CCC(F)(F)F	[C-]#CCN=CCC(F)(F)F	77.2
CN(C)C1CCN(C([O])=O)C1	CN(C)C1CCN(C(=O)[O-])C1	75.7
C=CC1CCCCC1C[O]	C=CC1CCCCC1C[O-]	45.9
O=C[CH]OC(=O)NCC(=O)O	O=C[CH-]OC(=O)NCC(=O)O	68.1
O=CCOC(=O)[N]CC(=O)O	O=CCOC(=O)[N-]CC(=O)O	90.0
O=CCOC(=O)N[CH]C(=O)O	O=CCOC(=O)N[CH-]C(=O)O	45.2
[O]C(=O)CNC(=O)OCC=O	O=CCOC(=O)NCC(=O)[O-]	96.9
N#Cc1ccc([C](C=O)C=Cc2ccco2)cc1	N#Cc1ccc([C-](C=O)C=Cc2ccco2)cc1	60.3